Calculated reaction enthalpies from bond strengths (isolated molecules, 298.15 K, bond dissociation enthalpies in kJ/mol, machine-learned potential, ±2 kJ/mol)

CC(=O)c1cocc1C + Br -> CBr + CC(=O)c1ccoc1: ΔH 34 kJ/mol
  broken: C-C in CC(=O)c1cocc1C 468, Br-H in Br 365
  formed: C-Br in CBr 294, C-H in CC(=O)c1ccoc1 505

CC(=O)c1cocc1S + N -> CC(N)=O + Sc1ccoc1: ΔH -13 kJ/mol
  broken: C-C in CC(=O)c1cocc1S 448, N-H in N 449
  formed: C-N in CC(N)=O 410, C-H in Sc1ccoc1 500